Conformers, computed (gas phase, atoms numbered as in the SMILES, hydrogens last, machine-learned potential, ±0.1 kcal/mol):

CC(=O)O/C=C\C=N/c1ccc(Cl)cc1

conformer	shape	energy above the lowest (kcal/mol)
1	C1-C2-O4-C5 -180°; C2-O4-C5-C6 -180°; C5-C6-C7-N8 -180°; C7-N8-C9-C10 -88°	0.00
2	C1-C2-O4-C5 -177°; C2-O4-C5-C6 177°; C5-C6-C7-N8 -42°; C7-N8-C9-C10 -53°	2.42

CC(=O)O/C=C\C=N\c1ccc(Cl)cc1

conformer	shape	energy above the lowest (kcal/mol)
1	C1-C2-O4-C5 -180°; C2-O4-C5-C6 -180°; C5-C6-C7-N8 180°; C7-N8-C9-C10 -43°	0.00
2	C1-C2-O4-C5 179°; C2-O4-C5-C6 177°; C5-C6-C7-N8 -180°; C7-N8-C9-C10 140°	0.02
3	C1-C2-O4-C5 -180°; C2-O4-C5-C6 180°; C5-C6-C7-N8 -180°; C7-N8-C9-C10 -92°	1.58

CC(=O)O/C=C/C=N\c1ccc(N)cc1

conformer	shape	energy above the lowest (kcal/mol)
1	C1-C2-O4-C5 -180°; C2-O4-C5-C6 -180°; C5-C6-C7-N8 -178°; C7-N8-C9-C10 59°; C11-C12-N13-H24 27°	0.00
2	C1-C2-O4-C5 -178°; C2-O4-C5-C6 -176°; C5-C6-C7-N8 -176°; C7-N8-C9-C10 -127°; C11-C12-N13-H24 -155°	0.04
3	C1-C2-O4-C5 -180°; C2-O4-C5-C6 -180°; C5-C6-C7-N8 -180°; C7-N8-C9-C10 92°; C11-C12-N13-H24 28°	0.39
4	C1-C2-O4-C5 -178°; C2-O4-C5-C6 -178°; C5-C6-C7-N8 -180°; C7-N8-C9-C10 88°; C11-C12-N13-H24 -155°	0.57
5	C1-C2-O4-C5 177°; C2-O4-C5-C6 -22°; C5-C6-C7-N8 -178°; C7-N8-C9-C10 54°; C11-C12-N13-H24 26°	3.33

CC(=O)O/N=C/C=C/C(=O)O

conformer	shape	energy above the lowest (kcal/mol)
1	C1-C2-O4-N5 0°; C2-O4-N5-C6 180°; N5-C6-C7-C8 -180°; C7-C8-C9-O10 0°; C8-C9-O11-H18 -180°	0.00
2	C1-C2-O4-N5 180°; C2-O4-N5-C6 180°; N5-C6-C7-C8 180°; C7-C8-C9-O10 0°; C8-C9-O11-H18 180°	0.31
3	C1-C2-O4-N5 0°; C2-O4-N5-C6 -180°; N5-C6-C7-C8 180°; C7-C8-C9-O10 180°; C8-C9-O11-H18 -180°	0.32
4	C1-C2-O4-N5 -180°; C2-O4-N5-C6 -180°; N5-C6-C7-C8 180°; C7-C8-C9-O10 -180°; C8-C9-O11-H18 -180°	0.38
5	C1-C2-O4-N5 180°; C2-O4-N5-C6 -180°; N5-C6-C7-C8 0°; C7-C8-C9-O10 0°; C8-C9-O11-H18 180°	2.66